# Computed bonds broken and formed (isolated molecules, 298.15 K, bond dissociation enthalpies in kJ/mol, machine-learned potential, ±2 kJ/mol)

CC(C)(C)c1ccc(CN)cn1 + O (water) → CC(C)(C)c1ccc(O)cn1 + CN (methylamine): ΔH 47.7 kJ/mol
  broken: C-C in CC(C)(C)c1ccc(CN)cn1 402.7, O-H in O (water) 496.4
  formed: C-O in CC(C)(C)c1ccc(O)cn1 463.6, C-H in CN (methylamine) 387.8

C=C(C)c1ccncc1 + OO (hydrogen peroxide) → C=C(O)c1ccncc1 + CO (methanol): ΔH -213.5 kJ/mol
  broken: C-C in C=C(C)c1ccncc1 393.9, O-O in OO (hydrogen peroxide) 209.5
  formed: C-O in C=C(O)c1ccncc1 432.8, C-O in CO (methanol) 384.1